# Bond dissociation enthalpies of CC(C)(C)C1CC1, computed (isolated molecules, 298.15 K, ±1.8 kJ/mol)

bond: radicals formed, bond dissociation enthalpy (kJ/mol)
C-C: [CH3] + C[C](C)C1CC1, 356
C-C: C[C](C)C + [CH]1CC1, 397
C-H: [CH2]C(C)(C)C1CC1 + [H], 429
C-H: CC(C)(C)[C]1CC1 + [H], 441
C-H: CC(C)(C)C1[CH]C1 + [H], 452